Isomers (calculated, isolated molecules, 298.15 K)

**C15H23ClN2O4Si (±0.3 kcal/mol)**

| isomer | relative enthalpy (kcal/mol) |
| --- | --- |
| CCOC(=O)C[Si](C)(C)[C@](O)(Cl)[C@H](C)c1cccc(C(N)=O)n1 | 0.0 |
| CCOC(=O)C[Si](C)(C)[C@](O)(Cl)[C@@H](C)c1cccc(C(N)=O)n1 | 0.6 |

**C11H12FN5O2 (±0.8 kcal/mol)**

| isomer | relative enthalpy (kcal/mol) |
| --- | --- |
| CC(=O)N[C@H](Oc1ccc(CF)cc1)n1ncnn1 | 0.0 |
| CC(C)(C)N(C(=O)c1nnno1)c1cnccc1F | 24.3 |

**C8H15Br (±0.19 kcal/mol)**

| isomer | relative enthalpy (kcal/mol) |
| --- | --- |
| CC(C)(C)[C@H]1CC[C@@H]1Br | 0.0 |
| CC(C)(C)[C@H]1CC[C@H]1Br | 4.2 |

**C6H8N2O3 (±0.2 kcal/mol)**

| isomer | relative enthalpy (kcal/mol) |
| --- | --- |
| O=C(C[N+](=O)[O-])/N=C/C1CC1 | 0.0 |
| O=C(C[N+](=O)[O-])/N=C\C1CC1 | 0.8 |

**C12H19N3OS (±0.7 kcal/mol)**

| isomer | relative enthalpy (kcal/mol) |
| --- | --- |
| O=C(Nc1cc[nH]c1)N[C@H]1CCCCCSC1 | 0.0 |
| CC(C)(C)N1CCC[C@H]1NC(=O)c1cncs1 | 0.4 |
| c1nsc(O[C@]23CCCC[C@@H]2CCNCC3)n1 | 12.2 |
| C1CC[C@H]2C[C@@H](COc3nnns3)CC[C@@H]2C1 | 30.0 |
| CN[C@H]1CC[C@H]2SC[C@](C)(/C=N/O)[C@H]2[C@@H]1C#N | 46.4 |

**C12H22N2O4 (±0.8 kcal/mol)**

| isomer | relative enthalpy (kcal/mol) |
| --- | --- |
| COC(=O)[C@H]1CO[C@@H](CCC[C@@H]2CCOCN2)N1 | 0.0 |
| CN(C)[C@H]1CCOCC[C@H]1NC(=O)C1OCCO1 | 15.8 |
| CCCCO[C@]12CNC[C@H]1[C@H]([N+](=O)[O-])[C@@H](OC)C2 | 65.0 |